Computed geometry and vibrations (isolated molecules, Å, at the energy minimum)

CCO[C@H]1N[C@H]([C@](CO/C=N/O)(CC(C)C)OC)Oc2nn[nH]c21, C14H25N5O5:

Frequencies (harmonic, cm-1): 24, 36, 43, 51, 67, 69, 86, 91, 104, 114, 129, 136, 154, 169, 187, 202, 218, 227, 232, 236, 250, 257, 271, 276, 307, 309, 330, 355, 360, 362, 395, 403, 417, 434, 467, 487, 493, 542, 583, 622, 658, 671, 685, 701, 737, 745, 770, 823, 826, 840, 865, 887, 906, 935, 950, 960, 964, 977, 980, 999, 1009, 1015, 1022, 1051, 1085, 1091, 1115, 1117, 1134, 1155, 1160, 1161, 1184, 1191, 1196, 1206, 1206, 1222, 1245, 1248, 1260, 1302, 1303, 1311, 1322, 1337, 1345, 1354, 1361, 1373, 1383, 1399, 1404, 1406, 1408, 1410, 1421, 1428, 1439, 1445, 1468, 1481, 1487, 1490, 1493, 1495, 1498, 1509, 1510, 1510, 1514, 1520, 1536, 1561, 1655, 1703, 2995, 2999, 3025, 3029, 3029, 3034, 3035, 3050, 3065, 3068, 3081, 3093, 3099, 3105, 3110, 3116, 3128, 3130, 3135, 3142, 3152, 3194, 3541, 3674, 3859
Zero-point energy: 11.215 eV
Entropy at 298.15 K (vibrations below 60 cm^-1 counted as 60): 703.6 J/(mol K)
Rotational constants (GHz): 0.273, 0.200, 0.153

49
CCO[C@H]1N[C@H]([C@](CO/C=N/O)(CC(C)C)OC)Oc2nn[nH]c21
H -0.90 4.26 1.09
C -2.93 3.57 0.86
H -0.65 0.20 -1.01
H 0.81 -3.41 3.67
H -1.18 -0.55 1.17
H -2.26 -1.41 3.14
C 0.99 -2.59 2.97
H 2.89 -2.66 -0.20
N 0.62 1.42 0.07
C -1.29 -1.74 3.52
H -0.80 -2.42 -0.46
N 0.59 3.25 -3.16
C 0.58 2.43 -2.07
O 1.22 0.13 -1.86
O 2.03 -0.96 0.65
C 0.68 -1.01 0.21
H -3.46 2.65 0.61
H 0.88 3.45 -0.21
C -0.33 -2.10 2.39
H 1.68 -2.94 2.21
C -1.44 3.34 0.82
C 0.29 -2.34 -0.46
C 3.03 -1.58 -0.16
H 0.70 -3.15 0.14
H 3.97 -1.36 0.33
C 0.39 0.21 -0.67
H 1.49 -1.79 3.52
O -1.80 -1.54 -3.88
O -1.09 2.96 -0.51
H 3.04 -1.19 -1.17
H -0.79 -2.92 1.83
C 0.27 2.64 -0.64
H 0.25 -0.06 2.07
H -1.15 2.56 1.52
H -2.64 -1.14 -3.63
H 1.57 1.44 0.43
C -0.18 -0.88 1.48
H 0.27 4.19 -3.25
H 0.41 -2.39 -3.76
H -3.24 3.89 1.85
N 1.06 2.61 -4.24
C -0.03 -2.22 -2.79
H -0.87 -0.92 4.12
N -1.19 -1.75 -2.62
H -3.22 4.34 0.14
C 1.06 1.26 -2.57
N 1.35 1.38 -3.88
H -1.46 -2.59 4.18
O 0.78 -2.55 -1.78

CCO[C@H]1N[C@H]([C@](CO/C=N\O)(CC(C)C)OC)Oc2nn[nH]c21, C14H25N5O5:

Frequencies (harmonic, cm-1): 16, 21, 28, 43, 57, 61, 71, 76, 88, 110, 121, 133, 145, 175, 191, 206, 218, 226, 229, 243, 254, 272, 289, 298, 314, 331, 360, 371, 379, 396, 407, 417, 427, 468, 482, 502, 552, 559, 560, 611, 633, 668, 699, 723, 738, 770, 780, 805, 820, 824, 851, 868, 874, 909, 928, 936, 940, 966, 980, 991, 999, 1015, 1032, 1070, 1086, 1094, 1105, 1116, 1132, 1134, 1167, 1180, 1182, 1190, 1204, 1205, 1208, 1213, 1230, 1253, 1273, 1290, 1303, 1325, 1331, 1346, 1351, 1355, 1368, 1383, 1394, 1394, 1399, 1403, 1408, 1410, 1417, 1419, 1428, 1435, 1469, 1479, 1491, 1495, 1498, 1502, 1507, 1509, 1510, 1515, 1523, 1524, 1528, 1556, 1650, 1735, 3026, 3026, 3031, 3034, 3042, 3044, 3050, 3054, 3069, 3074, 3093, 3099, 3103, 3105, 3108, 3112, 3117, 3118, 3124, 3133, 3146, 3198, 3577, 3665, 3846
Zero-point energy: 11.229 eV
Entropy at 298.15 K (vibrations below 60 cm^-1 counted as 60): 705.2 J/(mol K)
Rotational constants (GHz): 0.298, 0.173, 0.159

49
CCO[C@H]1N[C@H]([C@](CO/C=N\O)(CC(C)C)OC)Oc2nn[nH]c21
H -0.47 -1.18 -1.16
H -2.93 -2.26 2.38
C -2.06 -1.85 2.90
C -2.33 2.23 -1.48
H -0.27 -0.03 -3.34
H -0.87 -2.41 -3.17
N -3.58 2.03 -1.58
N -0.49 2.34 3.53
H 2.14 -0.48 1.10
H -1.98 3.25 -1.52
H -0.66 -2.23 1.28
H -2.15 -2.08 3.96
C 0.32 0.32 0.73
H -4.84 0.67 -1.59
C 0.50 -0.79 -1.48
C 0.05 1.43 2.69
N -0.12 0.53 4.61
C 0.10 -2.11 -3.54
H -0.87 -3.56 2.40
H 2.31 2.77 -1.38
H 0.83 -2.86 -3.23
H 1.99 -1.02 3.21
O -3.88 0.66 -1.51
O 2.14 0.77 -0.80
H 3.68 2.04 -0.55
H 2.24 2.50 0.38
C 1.84 -0.31 -3.61
H 2.12 0.70 -3.33
O -1.43 1.25 -1.32
C 0.74 0.53 -0.73
H 0.26 1.86 -2.36
N 1.18 -0.63 1.36
H 2.63 -0.97 -3.27
H 0.04 2.58 -0.74
C 1.00 -0.92 2.77
C -0.80 -2.48 2.33
C -0.07 1.67 -1.33
N -0.59 1.78 4.71
O 0.29 1.62 1.39
H 1.79 -0.36 -4.70
O 0.39 -2.16 3.05
H -0.15 -0.07 5.42
H 1.26 -1.49 -1.15
H 0.07 -2.11 -4.63
H -2.07 -0.77 2.77
C 0.30 0.26 3.36
C 2.60 2.10 -0.57
H -0.71 -0.04 0.77
C 0.50 -0.73 -3.01

CCO[C@H]1N[C@@H]([C@](CO/C=N/O)(CC(C)C)OC)Oc2nn[nH]c21, C14H25N5O5:

Frequencies (harmonic, cm-1): 20, 25, 40, 45, 68, 72, 83, 95, 107, 109, 119, 134, 153, 170, 178, 197, 204, 214, 227, 235, 257, 272, 278, 296, 302, 322, 343, 348, 370, 387, 393, 412, 416, 436, 459, 474, 501, 537, 552, 573, 647, 670, 693, 719, 730, 781, 798, 810, 817, 854, 873, 886, 927, 928, 938, 955, 961, 973, 976, 996, 1012, 1016, 1042, 1058, 1085, 1106, 1113, 1119, 1120, 1134, 1164, 1185, 1195, 1200, 1206, 1209, 1212, 1217, 1250, 1255, 1262, 1272, 1304, 1307, 1319, 1326, 1334, 1343, 1357, 1375, 1391, 1394, 1402, 1405, 1408, 1418, 1419, 1425, 1429, 1446, 1471, 1480, 1489, 1493, 1498, 1498, 1505, 1505, 1511, 1514, 1522, 1523, 1529, 1562, 1654, 1702, 2994, 3024, 3026, 3032, 3042, 3044, 3049, 3056, 3060, 3087, 3097, 3102, 3106, 3108, 3110, 3119, 3124, 3130, 3134, 3143, 3144, 3183, 3508, 3672, 3858
Zero-point energy: 11.220 eV
Entropy at 298.15 K (vibrations below 60 cm^-1 counted as 60): 705.4 J/(mol K)
Rotational constants (GHz): 0.278, 0.170, 0.119

49
CCO[C@H]1N[C@@H]([C@](CO/C=N/O)(CC(C)C)OC)Oc2nn[nH]c21
C 1.32 3.19 -2.40
H -3.57 0.87 -1.16
O -0.92 0.86 1.78
N -1.62 0.69 4.05
N -1.70 -0.28 4.93
H 3.88 -0.28 -1.50
O -1.06 -3.24 1.94
N -1.25 -1.40 4.35
C -0.62 4.46 -1.48
O 1.94 0.16 -1.08
C 2.87 -0.36 -1.89
H -1.23 -4.90 0.80
H -2.82 1.29 0.40
H -1.28 -2.27 4.85
H 0.01 4.99 -0.77
H 0.31 -0.98 -1.65
O -1.60 0.49 -1.10
H 0.99 2.36 0.02
H 0.51 0.54 -2.53
H -2.58 2.33 -1.02
C -1.12 0.16 2.91
N -0.55 -1.30 0.73
H -0.66 5.04 -2.40
H 0.00 -3.77 0.25
C -0.16 0.08 0.81
O 3.77 -1.34 -3.62
H 0.71 -2.22 2.09
H -1.52 -1.36 0.44
H 3.44 -1.70 -4.45
H 0.89 0.12 1.13
C -0.43 -4.24 1.13
H 1.24 3.74 -3.34
H 1.05 -5.79 1.29
C -0.36 -2.04 1.98
H -1.62 4.41 -1.06
H 1.78 2.23 -2.61
H 1.99 3.75 -1.75
C -0.88 -1.18 3.07
C -0.31 0.77 -0.55
C -0.06 3.06 -1.74
H 0.15 -5.50 2.78
C -2.69 1.30 -0.68
C 0.60 0.07 -1.56
H -0.70 2.69 0.29
N 2.58 -0.89 -3.01
H -0.73 2.55 -2.43
C 0.61 -5.02 1.92
H 1.41 -4.37 2.26
C -0.00 2.26 -0.43

CO/C(CC#N)=N/CNC(C)=O, C7H11N3O2:

Frequencies (harmonic, cm-1): 33, 43, 52, 71, 97, 113, 178, 196, 205, 235, 282, 335, 372, 393, 441, 456, 470, 528, 605, 619, 668, 730, 858, 878, 930, 960, 1008, 1060, 1062, 1094, 1115, 1139, 1186, 1217, 1230, 1281, 1305, 1327, 1370, 1405, 1422, 1474, 1480, 1481, 1492, 1495, 1508, 1511, 1553, 1726, 1746, 2299, 3060, 3062, 3068, 3077, 3128, 3141, 3142, 3143, 3156, 3176, 3656
Zero-point energy: 5.055 eV
Entropy at 298.15 K (vibrations below 60 cm^-1 counted as 60): 484.1 J/(mol K)
Rotational constants (GHz): 1.192, 0.620, 0.491

23
CO/C(CC#N)=N/CNC(C)=O
N 3.92 1.11 0.43
H -0.84 3.03 1.55
H 1.53 0.09 -1.36
C 0.53 -0.66 1.13
H 0.73 -0.75 2.19
H -1.15 -1.92 1.42
C 0.50 1.38 -0.01
O 0.01 2.60 -0.29
C -1.11 3.02 0.50
H -2.48 -2.46 -1.39
C -1.72 -2.99 -0.82
H -1.94 2.34 0.35
H 1.45 -0.87 0.58
H -1.35 -3.81 -1.43
C 2.94 1.10 -0.17
C -0.59 -2.05 -0.53
H 1.72 1.83 -1.70
N -0.02 0.66 0.88
O 0.15 -1.64 -1.41
H -1.35 4.01 0.14
H -2.18 -3.39 0.08
N -0.42 -1.69 0.77
C 1.68 1.08 -0.91